**Proton affinities (calculated, isolated molecules, 298.15 K, ±0.5 kcal/mol)**

Oc1ncc(Cl)nn1:

ion formed          atom  proton affinity (kcal/mol)
Oc1ncc(Cl)n[nH+]1   N     206.7
Oc1ncc(Cl)[nH+]n1   N     201.6
Oc1nnc(Cl)c[nH+]1   N     194.8
[OH2+]c1ncc(Cl)nn1  O     161.9

NC=CC=CC(N)=O:

ion formed          atom  proton affinity (kcal/mol)
NC=CC=CC(N)=[OH+]   O     226.7
NC(=O)C=CC=C[NH3+]  N     221.9

CC1CCC=C1CCO:

ion formed         atom  proton affinity (kcal/mol)
CC1CCC=C1CC[OH2+]  O     196.7

CSCC(Cl)C(F)F:

ion formed         atom  proton affinity (kcal/mol)
C[SH+]CC(Cl)C(F)F  S     197.5